Distorted molecules: computed positions (Å) and forces (kcal/mol/Å, ±0.2); atoms in the order of the SMILES, hydrogens last

CP(C)[C@@H]1NC(=O)[C@@H]1c1ccncc1

Energy above the relaxed shape: 7.1 kcal/mol

{"atoms": ["C", "P", "C", "C", "N", "C", "O", "C", "C", "C", "C", "N", "C", "C", "H", "H", "H", "H", "H", "H", "H", "H", "H", "H", "H", "H", "H"],
 "positions": [[0.269, -0.996, -1.656], [0.38, -1.798, -0.062], [-0.627, -3.325, -0.452], [-0.944, -0.969, 0.93], [-2.197, -0.611, 0.264], [-2.125, 0.7, 0.435], [-2.825, 1.65, 0.135], [-0.82, 0.592, 1.215], [0.363, 1.311, 0.712], [0.27, 2.379, -0.157], [1.472, 2.989, -0.585], [2.69, 2.699, -0.186], [2.789, 1.667, 0.694], [1.645, 1.007, 1.179], [0.81, -1.628, -2.351], [-0.737, -0.786, -2.007], [0.859, -0.041, -1.583], [-0.045, -3.976, -1.092], [-0.852, -3.882, 0.425], [-1.588, -3.078, -0.938], [-1.119, -1.529, 1.859], [-2.934, -1.2, -0.155], [-0.981, 0.79, 2.308], [-0.682, 2.693, -0.52], [1.389, 3.818, -1.309], [3.783, 1.38, 1.015], [1.805, 0.209, 1.914]],
 "forces": [[20.3, 34.6, -5.1], [-11.5, -27.5, 18.3], [-2.2, 19.5, -12.9], [-0.4, 15.1, 6.1], [-27.6, -55.6, -21.0], [-6.6, 56.9, 8.7], [5.1, -18.2, -1.4], [-2.1, -16.5, 27.7], [17.9, 15.9, 9.1], [26.8, -2.9, -7.2], [-32.9, 24.0, -14.7], [15.7, -25.8, 12.9], [-29.8, 9.2, -3.9], [28.4, -13.6, 5.8], [-1.5, -2.9, -6.0], [-1.4, -0.8, -1.5], [-15.4, -17.5, -5.6], [1.3, -1.5, -6.6], [-2.0, -8.9, 21.0], [11.1, -1.5, 0.4], [3.5, -0.6, -6.2], [16.0, 15.1, 8.7], [2.3, -1.7, -22.1], [-9.5, 6.6, -6.6], [2.1, -10.0, 9.8], [-2.8, 2.2, 0.4], [-4.6, 6.4, -8.1]]}

CN(C)[C@@H]1C=CCCC1

Energy above the relaxed shape: 231.2 kcal/mol

{"atoms": ["C", "N", "C", "C", "C", "C", "C", "C", "C", "H", "H", "H", "H", "H", "H", "H", "H", "H", "H", "H", "H", "H", "H", "H"],
 "positions": [[0.925, -1.833, 0.997], [0.091, -1.835, -0.189], [-0.729, -2.664, -0.024], [-0.125, -0.465, -0.645], [1.188, 0.449, -0.983], [1.183, 1.902, -0.65], [0.092, 2.58, -0.102], [-1.079, 1.799, -0.053], [-1.074, 0.406, 0.301], [0.442, -1.759, 1.837], [1.51, -2.597, 1.237], [1.983, -0.848, 0.944], [-0.352, -3.587, -0.07], [-1.257, -2.663, -1.063], [-1.358, -2.487, 0.569], [-0.638, -0.581, -1.417], [1.986, -0.105, -1.334], [2.175, 2.451, -0.708], [0.091, 3.593, -0.645], [0.459, 3.01, 1.126], [-1.953, 2.447, 0.54], [-1.4, 1.833, -1.085], [-1.864, -0.036, 0.451], [-0.585, 0.496, 1.347]],
 "forces": [[110.5, 133.1, -99.6], [391.8, 314.2, -8.2], [-155.0, -234.7, -249.1], [82.5, 66.5, 149.9], [-87.6, 89.6, 64.0], [106.7, -148.3, -45.8], [63.2, 114.6, 92.9], [-153.3, 68.4, -20.0], [257.9, 49.0, 43.6], [-77.6, 37.9, 111.2], [57.3, -95.8, -11.6], [-81.5, -60.7, 5.9], [27.7, -94.2, 17.9], [-13.1, -13.6, 27.2], [-221.5, 36.7, 215.6], [-98.9, -18.5, -165.7], [41.1, -11.9, -18.1], [-30.6, -19.1, -7.2], [-21.4, -30.2, 19.0], [-20.7, -29.4, -72.7], [46.2, -41.8, -30.9], [-17.6, 4.0, -16.5], [-197.5, -92.9, 23.9], [-8.5, -22.7, -25.6]]}